**Deprotonation enthalpies (computed, gas phase, 298.15 K, from a machine-learned potential, ±0.4 kcal/mol)**

CC(=O)OC=CCCl

ion formed,atom,deprotonation enthalpy (kcal/mol)
[CH2-]C(=O)OC=CCCl,C,356.5

NCC=CCCl

ion formed,atom,deprotonation enthalpy (kcal/mol)
[NH-]CC=CCCl,N,387.7

OCCC=CCCl

ion formed,atom,deprotonation enthalpy (kcal/mol)
[O-]CCC=CCCl,O,367.0

COC(=O)C=CCO

ion formed,atom,deprotonation enthalpy (kcal/mol)
COC(=O)C=CC[O-],O,365.0

COCC=CCO

ion formed,atom,deprotonation enthalpy (kcal/mol)
COCC=CC[O-],O,370.7